# Electron affinities of radicals, calculated (isolated molecules, 298.15 K, ±2 kJ/mol)

radical: anion | electron affinity (kJ/mol)
C[N]C(=O)c1cccc(C(N)=O)c1: C[N-]C(=O)c1cccc(C(N)=O)c1 | 302
CNC(=O)c1cccc(C([NH])=O)c1: CNC(=O)c1cccc(C([NH-])=O)c1 | 320
C[N]C(=O)c1cccc(C2CC2)c1: C[N-]C(=O)c1cccc(C2CC2)c1 | 275